Computed electron affinities of radicals (gas phase, 298.15 K, machine-learned potential, ±0.6 kcal/mol):

radical: anion, electron affinity (kcal/mol)
- [NH]N(C(F)F)C(Nc1ccsn1)C1CC1CO: [NH-]N(C(F)F)C(Nc1ccsn1)C1CC1CO, 38.7
- NN(C(F)F)C([N]c1ccsn1)C1CC1CO: NN(C(F)F)C([N-]c1ccsn1)C1CC1CO, 62.0